Proton affinities, calculated (gas phase, 298.15 K, from a machine-learned potential, ±0.6 kcal/mol)

C#CC1(CNc2ccccc2C(C)=O)CN1

ion formed: atom; proton affinity (kcal/mol)
C#CC1(C[NH2+]c2ccccc2C(C)=O)CN1: N; 229.3
C#CC1(CNc2ccccc2C(C)=O)C[NH2+]1: N; 228.9

C#CC1(Cl)CC(NC)(NO)CCC1(Cl)OC(F)(F)F

C#CC1(Cl)CC(NO)([NH2+]C)CCC1(Cl)OC(F)(F)F: N; 227.0
C#CC1(Cl)CC(NC)([NH2+]O)CCC1(Cl)OC(F)(F)F: N; 218.9
C#CC1(Cl)CC(NC)(NO)CCC1(Cl)[OH+]C(F)(F)F: O; 175.3

C#CC1(Cl)CNOC1

C#CC1(Cl)C[NH2+]OC1: N; 209.0
C#CC1(Cl)CN[OH+]C1: O; 186.5

C#CC1(F)CC1CO

C#CC1(F)CC1C[OH2+]: O; 189.4

C#CC1(N(C)C(=O)N(C=O)c2cc(NO)on2)CS1

C#CC1(N(C)C(=O)N(C=O)c2cc(NO)o[nH+]2)CS1: N; 221.2
C#CC1(N(C)C(=[OH+])N(C=O)c2cc(NO)on2)CS1: O; 216.8
C#CC1(N(C)C(=O)N(C=[OH+])c2cc(NO)on2)CS1: O; 216.0
C#CC1(N(C)C(=O)N(C=O)c2cc([NH2+]O)on2)CS1: N; 192.1